# Conformers (computed, gas phase, atoms numbered as in the SMILES, hydrogens last, ±0.4 kJ/mol)

## CC#C[C@@H]1CC[C@@H](O)C1=O

conformer: shape | energy above the lowest (kJ/mol)
1: C6-C7-O8-H20 141°; hydrogen bond O8-H···O10 2.26 Å | 0.00
2: C6-C7-O8-H20 161° | 6.46

## CC#C[C@@H]1CC[C@H](O)C1=O

1: C6-C7-O8-H20 -143°; hydrogen bond O8-H···O10 2.27 Å | 0.00
2: C6-C7-O8-H20 -161° | 4.25

## COC(=O)C[C@@](N)(O)B(O)O

1: C1-O2-C3-O4 -1°; O2-C3-C5-C6 153°; C3-C5-C6-N7 179°; C5-C6-N7-H17 -54°; C5-C6-O8-H19 -77°; hydrogen bond O10-H···O8 2.20 Å | 0.00
2: C1-O2-C3-O4 0°; O2-C3-C5-C6 145°; C3-C5-C6-N7 169°; C5-C6-N7-H17 175°; C5-C6-O8-H19 127°; hydrogen bond O8-H···O11 2.11 Å | 1.77
3: C1-O2-C3-O4 -3°; O2-C3-C5-C6 -113°; C3-C5-C6-N7 47°; C5-C6-N7-H17 56°; C5-C6-O8-H19 -62°; hydrogen bond O10-H···O4 1.81 Å; hydrogen bond O11-H···O8 2.10 Å | 1.91
4: C1-O2-C3-O4 -1°; O2-C3-C5-C6 147°; C3-C5-C6-N7 176°; C5-C6-N7-H17 173°; C5-C6-O8-H19 -62° | 33.97

## O/N=C/c1cocc1CF

1: H11-O1-N2-C3 180°; N2-C3-C4-C5 180°; C7-C8-C9-F10 0° | 0.00
2: H11-O1-N2-C3 177°; N2-C3-C4-C5 -178°; C7-C8-C9-F10 -104° | 4.84
3: H11-O1-N2-C3 -180°; N2-C3-C4-C5 13°; C7-C8-C9-F10 116° | 9.40